**Vibrations (computed, gas phase, harmonic)**

C[C@H](Nc1ncc2cscc2n1)[C@H]1C[C@H]2CCN[C@H]2N1C=O, C15H19N5OS

Harmonic vibrations (cm^-1): 19, 34, 43, 54, 77, 95, 115, 130, 167, 180, 192, 198, 232, 246, 281, 296, 334, 356, 379, 426, 448, 455, 475, 492, 513, 539, 563, 578, 639, 644, 649, 657, 662, 714, 728, 770, 773, 810, 815, 840, 855, 872, 875, 877, 901, 913, 941, 946, 967, 973, 980, 994, 1001, 1012, 1032, 1060, 1073, 1090, 1121, 1137, 1161, 1167, 1192, 1207, 1215, 1223, 1248, 1258, 1260, 1277, 1297, 1303, 1313, 1320, 1331, 1348, 1357, 1359, 1362, 1379, 1396, 1400, 1408, 1416, 1434, 1438, 1456, 1458, 1491, 1503, 1508, 1517, 1533, 1545, 1577, 1598, 1656, 1738, 2990, 2993, 3016, 3039, 3044, 3052, 3068, 3072, 3089, 3104, 3114, 3119, 3126, 3147, 3148, 3248, 3262, 3399, 3526
Zero-point energy: 888 kJ/mol
Entropy at 298.15 K (vibrations below 60 cm^-1 counted as 60): 590.2 J/(mol K)
Rotational constants (GHz): 0.567, 0.133, 0.128

CS[C@]12NC[C@H](C=O)[C@H]1CCC[C@@H](C(F)(F)F)S2, C11H16F3NOS2

Harmonic vibrations (cm^-1): 18, 50, 54, 72, 79, 106, 140, 152, 157, 184, 193, 233, 238, 252, 280, 294, 302, 325, 363, 396, 404, 421, 431, 456, 478, 525, 548, 569, 614, 658, 696, 736, 751, 768, 813, 846, 869, 908, 923, 937, 966, 977, 980, 1004, 1027, 1052, 1070, 1091, 1098, 1121, 1125, 1138, 1146, 1174, 1186, 1208, 1230, 1251, 1271, 1274, 1287, 1305, 1328, 1347, 1353, 1361, 1370, 1379, 1392, 1404, 1412, 1420, 1446, 1472, 1484, 1489, 1494, 1496, 1518, 1779, 2900, 2981, 2994, 3024, 3034, 3042, 3045, 3053, 3079, 3084, 3093, 3095, 3112, 3134, 3153, 3553
Zero-point energy: 703 kJ/mol
Entropy at 298.15 K (vibrations below 60 cm^-1 counted as 60): 574.3 J/(mol K)
Rotational constants (GHz): 0.627, 0.234, 0.199

CS[C@]12NC[C@H](C=O)[C@@H]1CCC[C@H](C(F)(F)F)S2, C11H16F3NOS2

Harmonic vibrations (cm^-1): 36, 55, 59, 87, 102, 106, 152, 165, 168, 177, 195, 220, 234, 258, 268, 289, 312, 343, 348, 382, 408, 431, 465, 470, 486, 509, 541, 570, 626, 676, 691, 706, 746, 806, 827, 850, 864, 886, 915, 942, 968, 978, 985, 994, 1019, 1036, 1046, 1073, 1102, 1118, 1132, 1144, 1156, 1174, 1201, 1218, 1236, 1254, 1269, 1277, 1300, 1308, 1331, 1334, 1349, 1358, 1364, 1373, 1389, 1409, 1414, 1418, 1446, 1476, 1489, 1492, 1493, 1506, 1517, 1768, 2947, 2992, 3026, 3030, 3039, 3054, 3057, 3060, 3078, 3083, 3095, 3110, 3118, 3129, 3148, 3548
Zero-point energy: 705 kJ/mol
Entropy at 298.15 K (vibrations below 60 cm^-1 counted as 60): 568.0 J/(mol K)
Rotational constants (GHz): 0.663, 0.249, 0.224

CS[C@]12CNCC[C@@H]1CCCN2, C9H18N2S

Harmonic vibrations (cm^-1): 18, 122, 146, 154, 172, 215, 252, 294, 306, 324, 369, 418, 422, 440, 490, 505, 564, 577, 627, 716, 742, 797, 830, 860, 877, 883, 914, 936, 973, 982, 984, 1015, 1024, 1039, 1065, 1113, 1124, 1158, 1173, 1182, 1199, 1201, 1212, 1246, 1281, 1308, 1326, 1344, 1351, 1351, 1372, 1376, 1383, 1393, 1395, 1404, 1464, 1474, 1484, 1487, 1489, 1491, 1495, 1498, 1501, 1515, 2954, 2997, 3014, 3019, 3025, 3033, 3044, 3051, 3070, 3072, 3081, 3092, 3096, 3096, 3139, 3155, 3491, 3507
Zero-point energy: 710 kJ/mol
Entropy at 298.15 K (vibrations below 60 cm^-1 counted as 60): 439.2 J/(mol K)
Rotational constants (GHz): 1.054, 0.856, 0.624

CC(=O)CCC(=O)OC(=O)COc1ccccc1, C13H14O5

Harmonic vibrations (cm^-1): 21, 22, 39, 43, 63, 77, 80, 107, 140, 162, 201, 216, 245, 290, 315, 339, 374, 418, 456, 467, 486, 517, 526, 578, 585, 605, 623, 639, 701, 708, 764, 777, 803, 818, 837, 854, 906, 944, 958, 978, 995, 998, 1015, 1028, 1042, 1049, 1085, 1103, 1109, 1128, 1170, 1189, 1199, 1203, 1258, 1265, 1275, 1305, 1343, 1363, 1374, 1389, 1412, 1413, 1454, 1466, 1473, 1482, 1485, 1494, 1535, 1640, 1652, 1767, 1828, 1863, 3043, 3052, 3066, 3072, 3092, 3115, 3134, 3152, 3163, 3180, 3189, 3205, 3211, 3214
Zero-point energy: 660 kJ/mol
Entropy at 298.15 K (vibrations below 60 cm^-1 counted as 60): 566.9 J/(mol K)
Rotational constants (GHz): 0.681, 0.290, 0.227

C=C(C(C)C)[C@H]1CO1, C7H12O

Harmonic vibrations (cm^-1): 55, 72, 185, 200, 230, 255, 297, 324, 329, 484, 545, 658, 745, 759, 843, 880, 929, 934, 937, 965, 975, 1047, 1079, 1107, 1138, 1161, 1177, 1197, 1285, 1292, 1341, 1350, 1402, 1421, 1437, 1456, 1494, 1500, 1511, 1517, 1524, 1697, 3032, 3035, 3042, 3104, 3108, 3110, 3115, 3120, 3132, 3150, 3207, 3246
Zero-point energy: 461 kJ/mol
Entropy at 298.15 K (vibrations below 60 cm^-1 counted as 60): 387.6 J/(mol K)
Rotational constants (GHz): 3.183, 1.430, 1.279